# Conformers, calculated (gas phase, atoms numbered as in the SMILES, hydrogens last, ±0.1 kcal/mol)

## N#C/C(=C\OC(F)(F)F)C1CC1

conformer,shape,ΔE (kcal/mol)
1,C3-C4-O5-C6 -177°; C4-O5-C6-F7 -180°; C2-C3-C10-C11 149°,0.00
2,C3-C4-O5-C6 -179°; C4-O5-C6-F7 -60°; C2-C3-C10-C11 -145°,2.01
3,C3-C4-O5-C6 -1°; C4-O5-C6-F7 61°; C2-C3-C10-C11 -145°,4.61

## N#C/C(=C/c1ccc(Cl)cc1)C1CC1

conformer,shape,ΔE (kcal/mol)
1,C3-C4-C5-C6 40°; C2-C3-C12-C13 -21°,0.00
2,C3-C4-C5-C6 -152°; C2-C3-C12-C13 -127°,1.35

## N#C/C=C(/CCl)C1CC1

conformer,shape,ΔE (kcal/mol)
1,C3-C4-C5-Cl6 -115°; C3-C4-C7-C8 35°,0.00
2,C3-C4-C5-Cl6 -110°; C3-C4-C7-C8 99°,0.69

## N#C/C=C(\CCl)C1CC1

conformer,shape,ΔE (kcal/mol)
1,C3-C4-C5-Cl6 -115°; C3-C4-C7-C8 -89°,0.00
2,C3-C4-C5-Cl6 -118°; C3-C4-C7-C8 78°,0.33

## N#C/C=C(/Oc1ccccc1)C1CC1

conformer,shape,ΔE (kcal/mol)
1,C3-C4-O5-C6 -2°; C4-O5-C6-C7 94°; C3-C4-C12-C13 145°,0.00
2,C3-C4-O5-C6 -146°; C4-O5-C6-C7 -139°; C3-C4-C12-C13 -127°,4.13
3,C3-C4-O5-C6 -133°; C4-O5-C6-C7 33°; C3-C4-C12-C13 -32°,4.43

## N#C/C=C(\Oc1ccccc1)C1CC1

conformer,shape,ΔE (kcal/mol)
1,C3-C4-O5-C6 156°; C4-O5-C6-C7 117°; C3-C4-C12-C13 -9°,0.00
2,C3-C4-O5-C6 -151°; C4-O5-C6-C7 67°; C3-C4-C12-C13 82°,0.03
3,C3-C4-O5-C6 156°; C4-O5-C6-C7 -60°; C3-C4-C12-C13 32°,0.13